Calculated reaction enthalpies from bond strengths (isolated molecules, 298.15 K, bond dissociation enthalpies in kcal/mol, machine-learned potential, ±0.5 kcal/mol)

NCCC(O)C[N+](=O)[O-] + F -> O=[N+]([O-])CC(O)F + CCN; broken C-C in NCCC(O)C[N+](=O)[O-] 88.6, F-H in F 136.3; formed C-F in O=[N+]([O-])CC(O)F 114.4, C-H in CCN 101.7; ΔH 224.9 - 216.1 = 8.8 kcal/mol

O=C(CC(O)CF)OO + S -> FCS + O=C(CCO)OO; broken C-C in O=C(CC(O)CF)OO 87.5, S-H in S 90.9; formed C-S in FCS 75.8, C-H in O=C(CCO)OO 95.0; ΔH 178.4 - 170.8 = 7.6 kcal/mol